Torsional energies of Fc1ccc(-c2cncs2)cc1 (computed, gas phase, the rest relaxed at each angle, atoms numbered as in the SMILES, hydrogens last, ±0.1 kcal/mol)

| C4-C5-C6-C7 angle (degrees) | relative energy (kcal/mol) |
| --- | --- |
| 0 | 0.4 |
| 30 | 0.0 |
| 60 | 0.9 |
| 90 | 1.9 |
| 120 | 0.8 |
| 150 | 0.0 |
| 180 | 0.4 |
| 210 | 0.0 |
| 240 | 0.8 |
| 270 | 1.9 |
| 300 | 0.9 |
| 330 | 0.0 |